Tautomeric equilibria, calculated (gas phase, 298.15 K, ±2 kJ/mol):

{"tautomer_a": "C=C(O)OC1C=C(O)N(C(=O)O)C1", "tautomer_b": "CC(=O)OC1CC(=O)N(C(=O)O)C1", "delta_h_a_to_b_kj_per_mol": -189.2, "delta_g_a_to_b_kj_per_mol": -191.1}
{"tautomer_a": "C=C(O)OC1CC(=O)N(C(=O)O)C1", "tautomer_b": "CC(=O)OC1CC(=O)N(C(=O)O)C1", "delta_h_a_to_b_kj_per_mol": -110.7, "delta_g_a_to_b_kj_per_mol": -113.5}
{"tautomer_a": "CC(=O)OC1C=C(O)N(C(=O)O)C1", "tautomer_b": "CC(=O)OC1CC(=O)N(C(=O)O)C1", "delta_h_a_to_b_kj_per_mol": -80.3, "delta_g_a_to_b_kj_per_mol": -78.9}